Electron affinities of radicals (calculated, isolated molecules, 298.15 K, ±2 kJ/mol)

| radical | anion | electron affinity (kJ/mol) |
| --- | --- | --- |
| CCc1ccnc(C[NH])c1 | CCc1ccnc(C[NH-])c1 | 96.5 |
| CCc1ccnc(C[O])c1 | CCc1ccnc(C[O-])c1 | 207.1 |
| [CH2]C(=O)Oc1cc(CC)ccn1 | [CH2-]C(=O)Oc1cc(CC)ccn1 | 219.9 |
| CCc1ccnc([S])c1 | CCc1ccnc([S-])c1 | 247.6 |
| CN(C)c1cc(C([O])=O)ccn1 | CN(C)c1cc(C(=O)[O-])ccn1 | 364.0 |